**Computed geometry and vibrations (gas phase, Å, at the energy minimum)**

**O[C@H](c1cc(Oc2ncco2)cnn1)[C@H]1CCN[C@H]2CS[C@@H]12, C14H16N4O3S**

38
C14H16N4O3S
C -0.649 -1.795 0.064
C -1.683 -1.209 -0.868
H 4.547 -0.223 -2.878
H -3.707 0.001 0.700
C -2.833 1.947 1.160
H -3.832 2.170 1.532
N -1.135 -2.463 1.100
C -0.817 1.206 -0.698
C -1.231 2.699 -0.500
O -2.865 -1.975 -0.845
H -1.280 -1.254 -1.884
H 0.677 3.682 0.046
O 4.901 -1.281 0.177
C 0.996 -2.819 1.857
S 0.410 1.323 0.674
C 5.455 -0.711 -0.948
H -2.184 -0.078 1.565
H -0.301 1.042 -1.646
C 4.490 -0.616 -1.880
C 1.558 -2.143 0.769
H 1.082 -1.106 -1.054
H 6.494 -0.452 -0.894
C -0.108 3.071 0.484
H 1.631 -3.244 2.621
O 2.926 -2.072 0.798
H -2.140 2.166 1.972
N -2.545 2.889 0.078
N -0.305 -2.985 2.007
N 3.296 -1.132 -1.366
C -2.000 0.265 -0.556
C 0.718 -1.618 -0.179
H -3.249 2.811 -0.645
C 3.627 -1.488 -0.175
H -2.881 -2.416 0.015
C -2.719 0.454 0.778
H -1.190 3.268 -1.428
H -0.463 3.527 1.404
H -2.691 0.559 -1.357

Frequencies (harmonic, cm-1): 17, 29, 31, 58, 63, 96, 110, 123, 166, 202, 223, 229, 240, 251, 282, 316, 341, 346, 424, 439, 454, 467, 475, 520, 534, 615, 619, 630, 641, 658, 699, 711, 718, 750, 761, 765, 784, 791, 810, 829, 859, 868, 894, 916, 922, 933, 940, 963, 975, 1003, 1010, 1027, 1036, 1066, 1085, 1102, 1105, 1110, 1131, 1141, 1154, 1164, 1179, 1188, 1209, 1217, 1222, 1238, 1269, 1273, 1288, 1295, 1310, 1317, 1335, 1345, 1361, 1371, 1398, 1412, 1418, 1431, 1446, 1481, 1485, 1496, 1499, 1512, 1585, 1606, 1623, 1644, 2989, 3030, 3047, 3057, 3066, 3075, 3082, 3097, 3118, 3140, 3203, 3248, 3281, 3317, 3526, 3715
Zero-point energy: 188.8 kcal/mol
Entropy at 298.15 K (vibrations below 60 cm^-1 counted as 60): 582.7 J/(mol K)
Rotational constants (GHz): 0.413, 0.194, 0.154

**O[C@H](c1cc(Oc2ncco2)cnn1)[C@@H]1CCN[C@H]2CS[C@H]12, C14H16N4O3S**

38
C14H16N4O3S
H 1.070 2.368 0.366
O -1.252 2.408 1.840
N 2.030 -4.210 1.650
C -0.838 1.543 0.799
N 0.713 0.620 2.352
C -0.343 0.583 -3.380
C 1.146 -1.618 2.657
H -1.782 4.727 -1.786
H -1.047 -0.084 -3.868
N 1.370 -0.348 2.980
H -2.018 3.004 -3.405
S 0.593 -0.174 -1.975
H 0.351 1.020 -4.096
C 2.395 -5.559 1.599
H -1.729 1.139 -1.870
H -2.431 3.260 -1.053
C 0.120 2.262 -0.164
N -1.217 2.981 -2.787
C -0.374 3.675 -0.555
H 1.117 2.143 -2.031
C -0.479 -0.981 1.037
H 1.101 -7.358 1.268
C 0.326 1.598 -1.512
H 3.415 -5.869 1.723
H -1.211 -1.207 0.277
C 0.213 -1.975 1.683
H -1.745 1.232 0.280
H -0.664 4.213 0.346
C -0.175 0.326 1.406
H 1.727 -2.352 3.189
O 0.217 -5.462 1.290
C 0.759 -4.252 1.461
C -1.545 3.694 -1.539
C 1.300 -6.311 1.380
C -0.899 1.622 -2.408
H -0.538 2.399 2.489
H 0.463 4.207 -1.010
O -0.139 -3.269 1.370

Frequencies (harmonic, cm-1): 11, 16, 28, 51, 60, 106, 117, 141, 168, 194, 217, 242, 245, 289, 306, 328, 345, 364, 382, 422, 438, 456, 471, 476, 529, 573, 611, 615, 620, 654, 684, 696, 714, 748, 758, 764, 770, 817, 829, 845, 870, 871, 903, 922, 926, 938, 956, 974, 976, 1013, 1030, 1042, 1044, 1086, 1096, 1097, 1110, 1132, 1137, 1140, 1148, 1162, 1169, 1188, 1197, 1211, 1214, 1245, 1258, 1269, 1284, 1299, 1310, 1320, 1336, 1370, 1373, 1388, 1409, 1412, 1425, 1432, 1449, 1462, 1480, 1482, 1491, 1512, 1583, 1592, 1632, 1650, 2948, 2959, 3041, 3048, 3057, 3076, 3082, 3094, 3122, 3153, 3225, 3246, 3282, 3318, 3508, 3747
Zero-point energy: 188.7 kcal/mol
Entropy at 298.15 K (vibrations below 60 cm^-1 counted as 60): 581.6 J/(mol K)
Rotational constants (GHz): 0.538, 0.141, 0.121